Computed deprotonation enthalpies of FC1CC2CCCNC12 (gas phase, 298.15 K, ±2 kJ/mol):

| ion formed | atom | deprotonation enthalpy (kJ/mol) |
| --- | --- | --- |
| FC1CC2CCC[N-]C12 | N | 1602 |